**Enthalpies of homolysis of FC(F)C1CCCCO1 (computed, gas phase, 298.15 K, ±0.02 eV)**

bond: radicals formed; enthalpy of homolysis (eV)
C-F: [F] + F[CH]C1CCCCO1; 5.268
C-H: F[C](F)C1CCCCO1 + [H]; 4.449
C-H: FC(F)C1[CH]CCCO1 + [H]; 4.371
C-H: FC(F)C1CC[CH]CO1 + [H]; 4.356
C-H: FC(F)C1C[CH]CCO1 + [H]; 4.301
C-H: FC(F)C1CCC[CH]O1 + [H]; 4.184
C-H: FC(F)[C]1CCCCO1 + [H]; 4.115
C-C: F[CH]F + [CH]1CCCCO1; 3.985